Bond dissociation enthalpy by substituent, calculated (gas phase, 298.15 K, machine-learned potential, ±0.02 eV)

substituent	molecule	product	bond dissociation enthalpy (eV)
allyl	C=CCC(C=C)OC(=O)CC(C)=O	C=[C]C(CC=C)OC(=O)CC(C)=O + [H]	4.740
dimethylphosphino	C=CC(OC(=O)CC(C)=O)P(C)C	C=[C]C(OC(=O)CC(C)=O)P(C)C + [H]	4.747
H	C=CCOC(=O)CC(C)=O	C=[C]COC(=O)CC(C)=O + [H]	4.751
cyclobutyl	C=CC(OC(=O)CC(C)=O)C1CCC1	C=[C]C(OC(=O)CC(C)=O)C1CCC1 + [H]	4.754
4-chlorophenyl	C=CC(OC(=O)CC(C)=O)c1ccc(Cl)cc1	C=[C]C(OC(=O)CC(C)=O)c1ccc(Cl)cc1 + [H]	4.771
cyanomethyl	C=CC(CC#N)OC(=O)CC(C)=O	C=[C]C(CC#N)OC(=O)CC(C)=O + [H]	4.797
methoxy	C=CC(OC)OC(=O)CC(C)=O	C=[C]C(OC)OC(=O)CC(C)=O + [H]	4.820